## Computed geometry (isolated molecules, Å, at the energy minimum)

### N#C[C@@H]1CCC=C1[SiH3], C6H9NSi

17
C6H9NSi
H -1.7536 0.4217 -0.2971
H -0.8718 -2.1303 -2.2911
C 0.5582 -0.8142 0.9879
N -0.2543 2.1657 -2.4095
H 1.1204 -1.6863 1.2940
H -1.1242 1.9975 1.4193
C 0.1382 -0.5967 -0.2663
H 1.1475 -2.9147 -1.2235
H -0.7133 -0.1140 2.5611
C 0.1206 0.2518 1.9556
H 1.2146 -1.0482 -2.7571
Si 0.4255 -1.7256 -1.7133
C -0.4537 1.5157 -1.4736
C -0.3102 1.3934 1.0264
H 0.5386 2.0483 0.8346
C -0.6916 0.6858 -0.2919
H 0.9092 0.5500 2.6448

Rotational constants (GHz): 1.910, 1.727, 0.957

### N#CCC1=CCC[C@@H]1C(F)(F)F, C8H8F3N

20
C8H8F3N
H 1.5056 0.9835 -1.6230
C -0.6216 -1.5663 1.1033
C -0.5685 -0.0780 0.8404
F -1.5395 -2.1757 0.3349
F -0.9473 -1.8243 2.3751
F 0.5500 -2.1651 0.8654
C -0.6800 0.5008 -2.9960
H -1.4303 -1.0415 -1.8147
N -0.2566 0.8909 -3.9980
C -0.2117 0.2384 -0.5956
H 0.8419 0.0268 2.5227
C 0.5627 0.5976 1.6402
C 1.0331 0.7073 -0.6906
C -1.1891 0.0168 -1.7143
H -2.1286 0.5303 -1.5007
H -1.5547 0.2995 1.1165
H 0.2107 1.5717 1.9736
H 2.2434 1.7236 0.7895
H 2.4610 -0.0164 0.7294
C 1.7197 0.7802 0.6421

Rotational constants (GHz): 1.528, 0.668, 0.532

### N#CCC1=CCC[C@@H]1O, C7H9NO

18
C7H9NO
C -0.8382 -0.7775 0.4857
H 1.7210 -1.8746 -0.0857
H -2.4953 0.4403 -0.1404
H 0.8300 -1.9431 -1.5907
C 0.3244 -0.2844 -0.3387
C 2.4255 -0.6029 -1.5839
H -1.2860 2.4434 -0.2396
H 1.1467 1.6228 -0.8582
C 1.3183 -1.2602 -0.8929
C -0.7926 1.6724 0.3510
H 0.1288 -0.6377 2.1697
O -0.3860 -1.3178 1.7268
H -2.2063 0.4991 1.5946
C -1.7185 0.4723 0.6227
C 0.3642 1.0491 -0.3800
N 3.2859 -0.0536 -2.1260
H -0.4499 2.1555 1.2692
H -1.3718 -1.6033 0.0163

Rotational constants (GHz): 3.122, 1.088, 0.875

### N#CCC1=CCC[C@@H]1c1ccncc1, C12H12N2

26
C12H12N2
C -0.9543 0.0651 1.5517
H -0.6880 2.3216 -1.5770
C -1.9012 -0.3929 2.4568
C -2.3076 -0.8290 -0.1826
H -2.5183 -1.0298 -1.2247
C 2.1532 0.8420 -0.7805
N 4.1134 -2.0088 0.0928
H 3.2252 0.7242 -0.7012
H 1.0394 -1.8198 0.7375
C 0.0073 1.8601 -0.8788
H 1.1597 -2.2326 -0.9570
H -4.1031 -1.7762 0.5246
C -3.1991 -1.2484 0.8002
C 1.2701 -0.1338 -0.5643
C 2.9791 -1.8243 -0.0282
C 1.4833 2.1107 -1.2279
C 1.5517 -1.5591 -0.1910
N -3.0153 -1.0436 2.1048
C -0.1505 0.3240 -0.8297
C -1.1521 -0.1517 0.1883
H 1.8826 2.9985 -0.7390
H -0.0720 0.5828 1.9066
H -1.7619 -0.2332 3.5181
H -0.2031 2.2616 0.1127
H -0.4635 -0.0554 -1.8092
H 1.6251 2.2480 -2.3030

Rotational constants (GHz): 1.104, 0.463, 0.375

### N#CC[C@@H]1CCC=C1C(=O)O, C8H9NO2

20
C8H9NO2
C -1.2383 -0.0276 0.9177
H -1.9649 -2.0573 0.7772
C 0.0166 0.4173 0.7880
H 0.0229 -2.1724 -1.2138
H 1.8134 -0.4707 -2.0328
O 1.6720 2.0755 1.1090
C -1.4541 -1.3093 0.1714
C 0.5563 1.6679 1.3351
C -0.0242 -1.7404 -0.2152
C 0.8557 -0.4774 -0.0884
H -2.0124 0.4925 1.4624
H 1.7210 1.1173 -1.2706
H -2.0792 -1.1216 -0.7037
C 1.1801 0.1866 -1.4373
N -1.0114 0.6721 -2.7874
O -0.3127 2.3329 2.1205
H 0.1455 3.1326 2.4066
H 1.8142 -0.6975 0.3814
C -0.0317 0.4728 -2.2064
H 0.3314 -2.4931 0.4865

Rotational constants (GHz): 1.564, 0.922, 0.789

### N#CC[C@@H]1CCC=C1C(N)=O, C8H10N2O

21
C8H10N2O
N -1.0449 2.7654 0.7436
O -0.9070 -2.1743 1.5051
C -0.2159 -0.7073 -0.1994
H 0.4123 1.8076 -1.7273
H 2.6166 0.0556 -0.6588
C 0.8491 0.8094 -1.6576
H 1.3970 0.6320 -2.5828
H -2.5555 -1.4582 -1.0629
H -0.3012 0.1900 2.4110
H 1.4614 -0.8998 1.1262
C 0.3348 0.7806 1.7527
C -1.1408 -1.6944 0.4076
H -2.9176 -2.6130 0.1541
H 1.1510 1.1890 2.3484
C -0.4438 1.8964 1.2136
H 2.0895 1.6080 -0.0271
C 1.7394 0.6496 -0.4083
C 0.8925 -0.1131 0.6326
N -2.2341 -2.0526 -0.3230
C -0.2352 -0.2039 -1.4384
H -0.9475 -0.4671 -2.2092

Rotational constants (GHz): 1.521, 0.927, 0.810